**Conformers, computed (gas phase, atoms numbered as in the SMILES, hydrogens last, ±0.004 eV)**

C[Si](C)(C)[C@@H]1C[C@@H]2C[C@H](CS[C@@]34CSC[C@H]3CCS4)C[C@@H]21:

| conformer | shape | energy above the lowest (eV) |
| --- | --- | --- |
| 1 | C1-Si2-C5-C6 -92°; C8-C9-C10-S11 -69°; C9-C10-S11-C12 141°; C10-S11-C12-C13 68° | 0.000 |
| 2 | C1-Si2-C5-C6 44°; C8-C9-C10-S11 -176°; C9-C10-S11-C12 -65°; C10-S11-C12-C13 90° | 0.005 |
| 3 | C1-Si2-C5-C6 42°; C8-C9-C10-S11 176°; C9-C10-S11-C12 162°; C10-S11-C12-C13 67° | 0.005 |
| 4 | C1-Si2-C5-C6 -75°; C8-C9-C10-S11 180°; C9-C10-S11-C12 165°; C10-S11-C12-C13 69° | 0.005 |
| 5 | C1-Si2-C5-C6 -69°; C8-C9-C10-S11 61°; C9-C10-S11-C12 63°; C10-S11-C12-C13 44° | 0.046 |

C[Si](C)(C)[C@@H]1C[C@H]2C[C@@H](Sc3cncs3)CS[C@@H]2N1:

| conformer | shape | energy above the lowest (eV) |
| --- | --- | --- |
| 1 | C1-Si2-C5-C6 -68°; C8-C9-S10-C11 52°; C9-S10-C11-C12 -100°; C6 on C7 equatorial; S10 on C9 equatorial; N19 on C18 equatorial | 0.000 |
| 2 | C1-Si2-C5-C6 -60°; C8-C9-S10-C11 57°; C9-S10-C11-C12 -96°; C6 on C7 equatorial; S10 on C9 equatorial; N19 on C18 equatorial | 0.031 |
| 3 | C1-Si2-C5-C6 -62°; C8-C9-S10-C11 60°; C9-S10-C11-C12 91°; C6 on C7 equatorial; S10 on C9 equatorial; N19 on C18 equatorial | 0.036 |
| 4 | C1-Si2-C5-C6 59°; C8-C9-S10-C11 67°; C9-S10-C11-C12 96°; C6 on C7 equatorial; S10 on C9 equatorial; N19 on C18 equatorial | 0.038 |
| 5 | C1-Si2-C5-C6 -61°; C8-C9-S10-C11 -65°; C9-S10-C11-C12 104°; C6 on C7 equatorial; S10 on C9 equatorial; N19 on C18 equatorial | 0.044 |

C[Si](C)(C)[C@@H]1C[C@H]2C[C@@H](Sc3cncs3)CS[C@H]2N1:

| conformer | shape | energy above the lowest (eV) |
| --- | --- | --- |
| 1 | C1-Si2-C5-C6 -59°; C8-C9-S10-C11 52°; C9-S10-C11-C12 -101°; C6 on C7 equatorial; S10 on C9 equatorial; N19 on C18 axial | 0.000 |
| 2 | C1-Si2-C5-C6 -59°; C8-C9-S10-C11 -174°; C9-S10-C11-C12 84°; C6 on C7 equatorial; S10 on C9 equatorial; N19 on C18 axial | 0.014 |
| 3 | C1-Si2-C5-C6 179°; C8-C9-S10-C11 -174°; C9-S10-C11-C12 87°; C6 on C7 equatorial; S10 on C9 equatorial; N19 on C18 axial | 0.014 |
| 4 | C1-Si2-C5-C6 61°; C8-C9-S10-C11 -63°; C9-S10-C11-C12 106°; C6 on C7 equatorial; S10 on C9 equatorial; N19 on C18 axial | 0.016 |
| 5 | C1-Si2-C5-C6 -60°; C8-C9-S10-C11 -64°; C9-S10-C11-C12 103°; C6 on C7 equatorial; S10 on C9 equatorial; N19 on C18 axial | 0.063 |